## Conformers (calculated, gas phase, atoms numbered as in the SMILES, hydrogens last, machine-learned potential, ±0.1 kcal/mol)

### C=Cc1cc(O)cc(N)n1

conformer	shape	relative energy (kcal/mol)
1	C1-C2-C3-C4 180°; C4-C5-O6-H15 0°; C7-C8-N9-H17 -164°	0.00
2	C1-C2-C3-C4 180°; C4-C5-O6-H15 -179°; C7-C8-N9-H17 164°	0.18
3	C1-C2-C3-C4 -7°; C4-C5-O6-H15 0°; C7-C8-N9-H17 28°	0.92
4	C1-C2-C3-C4 -5°; C4-C5-O6-H15 -179°; C7-C8-N9-H17 30°	1.14

### CN(C)C1(CO)CCCCC1

conformer	shape	relative energy (kcal/mol)
1	C1-N2-C4-C5 -162°; N2-C4-C5-O6 49°; C4-C5-O6-H20 -33°; N2 on C4 equatorial; C5 on C4 axial; hydrogen bond O6-H···N2 2.07 Å	0.00
2	C1-N2-C4-C5 -148°; N2-C4-C5-O6 52°; C4-C5-O6-H20 -38°; N2 on C4 axial; C5 on C4 equatorial; hydrogen bond O6-H···N2 2.10 Å	2.36
3	C1-N2-C4-C5 79°; N2-C4-C5-O6 -61°; C4-C5-O6-H20 -177°; N2 on C4 axial; C5 on C4 equatorial	2.60
4	C1-N2-C4-C5 -47°; N2-C4-C5-O6 -62°; C4-C5-O6-H20 -176°; N2 on C4 equatorial; C5 on C4 axial	3.91
5	C1-N2-C4-C5 -68°; N2-C4-C5-O6 -53°; C4-C5-O6-H20 35°; hydrogen bond O6-H···N2 2.14 Å	4.37

### COc1ccc([C@H]2CCC=C[C@H]2[S@@](C)=O)cc1

conformer	shape	relative energy (kcal/mol)
1	C1-O2-C3-C4 180°; C5-C6-C7-C8 154°; C11-C12-S13-C14 -49°	0.00
2	C1-O2-C3-C4 0°; C5-C6-C7-C8 -31°; C11-C12-S13-C14 -144°	0.28
3	C1-O2-C3-C4 0°; C5-C6-C7-C8 -85°; C11-C12-S13-C14 -175°	0.55
4	C1-O2-C3-C4 0°; C5-C6-C7-C8 96°; C11-C12-S13-C14 -174°	0.74

### COc1ccc([C@H]2CCC=C[C@@H]2[S@](C)=O)cc1

conformer	shape	relative energy (kcal/mol)
1	C1-O2-C3-C4 179°; C5-C6-C7-C8 -61°; C11-C12-S13-C14 150°	0.00
2	C1-O2-C3-C4 179°; C5-C6-C7-C8 120°; C11-C12-S13-C14 149°	0.16
3	C1-O2-C3-C4 0°; C5-C6-C7-C8 -91°; C11-C12-S13-C14 155°	0.61
4	C1-O2-C3-C4 -180°; C5-C6-C7-C8 -56°; C11-C12-S13-C14 53°	0.77
5	C1-O2-C3-C4 0°; C5-C6-C7-C8 -88°; C11-C12-S13-C14 -67°	1.02

### O=[N+]([O-])/C=N/CB(O)O

conformer	shape	relative energy (kcal/mol)
1	O1-N2-C4-N5 -175°; C4-N5-C6-B7 129°; N5-C6-B7-O8 13°; C6-B7-O8-H13 -1°; C6-B7-O9-H14 -178°; hydrogen bond O8-H···N5 2.29 Å	0.00
2	O1-N2-C4-N5 -180°; C4-N5-C6-B7 -90°; N5-C6-B7-O8 -143°; C6-B7-O8-H13 6°; C6-B7-O9-H14 179°	3.65
3	O1-N2-C4-N5 0°; C4-N5-C6-B7 -97°; N5-C6-B7-O8 34°; C6-B7-O8-H13 179°; C6-B7-O9-H14 -176°	5.42

### O=[N+]([O-])/C=N\CB(O)O

conformer	shape	relative energy (kcal/mol)
1	O1-N2-C4-N5 41°; C4-N5-C6-B7 -96°; N5-C6-B7-O8 -115°; C6-B7-O8-H13 -179°; C6-B7-O9-H14 5°; hydrogen bond O9-H···O1 1.96 Å	0.00
2	O1-N2-C4-N5 -144°; C4-N5-C6-B7 -95°; N5-C6-B7-O8 172°; C6-B7-O8-H13 179°; C6-B7-O9-H14 0°	0.89
3	O1-N2-C4-N5 169°; C4-N5-C6-B7 -65°; N5-C6-B7-O8 -179°; C6-B7-O8-H13 -3°; C6-B7-O9-H14 179°	1.44